Reaction enthalpies from bond strengths (calculated, isolated molecules, 298.15 K, bond dissociation enthalpies in kJ/mol, from a machine-learned potential, ±2 kJ/mol)

CC(C)CC=CC(N)=O + chloromethane (CCl) → CCC(C)C + NC(=O)C=CCl
Broken: C-C in CC(C)CC=CC(N)=O 419, C-Cl in chloromethane (CCl) 350
Formed: C-C in CCC(C)C 373, C-Cl in NC(=O)C=CCl 396
ΔH = 769 - 769 = 0 kJ/mol